**Bond lengths and angles of C[C@H]([C@@H]1CCSCS1)n1nncc1S(N)(=O)=O, computed (isolated molecules, atoms numbered as in the SMILES, hydrogens last)**

bond	length (Å)
C1-C2	1.520
C2-C3	1.534
C3-C4	1.526
C4-C5	1.522
C5-S6	1.804
S6-C7	1.796
C7-S8	1.803
C2-N9	1.467
N9:N10	1.335
N10:N11	1.309
N11:C12	1.353
C12:C13	1.375
C13-S14	1.739
S14-N15	1.640
S14=O16	1.422
S14=O17	1.426
S8-C3	1.819
C13:N9	1.354

angle	value (degrees)
C1-C2-C3	114.6
C1-C2-N9	108.8
C3-C2-N9	108.5
C2-C3-C4	111.5
C2-C3-S8	106.7
C4-C3-S8	112.4
C3-C4-C5	113.7
C4-C5-S6	114.3
C5-S6-C7	97.4
S6-C7-S8	115.0
C7-S8-C3	98.6
C2-N9-N10	119.8
C2-N9-C13	130.3
N10-N9-C13	109.9